## Deprotonation enthalpies (calculated, isolated molecules, 298.15 K, ±0.5 kcal/mol)

### CC(=O)OCNCC#N

| ion formed | atom | deprotonation enthalpy (kcal/mol) |
| --- | --- | --- |
| [CH2-]C(=O)OCNCC#N | C | 360.1 |
| CC(=O)OCN[CH-]C#N | C | 365.6 |

### CC(=O)OCNCC(=O)O

| ion formed | atom | deprotonation enthalpy (kcal/mol) |
| --- | --- | --- |
| CC(=O)OCNCC(=O)[O-] | O | 336.6 |
| [CH2-]C(=O)OCNCC(=O)O | C | 356.1 |
| CC(=O)OCN[CH-]C(=O)O | C | 363.7 |